Computed enthalpies of homolysis (gas phase, 298.15 K, some bonds left out, machine-learned potential, ±0.02 eV):

**N=C(CC(F)F)C(F)F**

bond	radicals formed	enthalpy of homolysis (eV)
C-C	N=[C]C(F)F + [CH2]C(F)F	4.010
C-C	[CH2]C(=N)C(F)F + F[CH]F	3.708
C-F	N=C(C[CH]F)C(F)F + fluorine atom ([F])	5.227
C-C	N=[C]CC(F)F + F[CH]F	3.904
C-F	N=C([CH]F)CC(F)F + fluorine atom ([F])	4.638
N-H	[N]=C(CC(F)F)C(F)F + hydrogen atom ([H])	4.068
C-H	N=C([CH]C(F)F)C(F)F + hydrogen atom ([H])	4.092
C-H	N=C(C[C](F)F)C(F)F + hydrogen atom ([H])	4.442
C-H	N=C(CC(F)F)[C](F)F + hydrogen atom ([H])	4.121

**N#CC1CCCCSC1**

bond	radicals formed	enthalpy of homolysis (eV)
C-C	[C]#N + [CH]1CCCCSC1	5.081
C-H	N#C[C]1CCCCSC1 + hydrogen atom ([H])	3.870
C-H	N#CC1[CH]CCCSC1 + hydrogen atom ([H])	4.247
C-H	N#CC1C[CH]CCSC1 + hydrogen atom ([H])	4.240
C-H	N#CC1CC[CH]CSC1 + hydrogen atom ([H])	4.239
C-H	N#CC1CCC[CH]SC1 + hydrogen atom ([H])	4.018
C-H	N#CC1[CH]SCCCC1 + hydrogen atom ([H])	4.056

**CC(=O)c1ccc(C)o1**

bond	radicals formed	enthalpy of homolysis (eV)
C-C	methyl radical ([CH3]) + Cc1ccc([C]=O)o1	3.742
C-C	acetyl radical (C[C]=O) + Cc1cc[c]o1	4.644
C-C	CC(=O)c1cc[c]o1 + methyl radical ([CH3])	4.909
C-H	[CH2]C(=O)c1ccc(C)o1 + hydrogen atom ([H])	4.170
C-H	CC(=O)c1[c]cc(C)o1 + hydrogen atom ([H])	5.225
C-H	CC(=O)c1c[c]c(C)o1 + hydrogen atom ([H])	5.203
C-H	[CH2]c1ccc(C(C)=O)o1 + hydrogen atom ([H])	3.726

**C=CC1CCNC1**

bond	radicals formed	enthalpy of homolysis (eV)
C-C	vinyl radical ([CH]=C) + [CH]1CCNC1	4.246
C-H	[CH]=CC1CCNC1 + hydrogen atom ([H])	4.804
C-H	C=[C]C1CCNC1 + hydrogen atom ([H])	4.654
C-H	C=C[C]1CCNC1 + hydrogen atom ([H])	3.558
C-H	C=CC1[CH]CNC1 + hydrogen atom ([H])	4.220
C-H	C=CC1C[CH]NC1 + hydrogen atom ([H])	3.914
N-H	C=CC1CC[N]C1 + hydrogen atom ([H])	3.952
C-H	C=CC1[CH]NCC1 + hydrogen atom ([H])	3.903

**NC(=O)c1ncon1**

bond	radicals formed	enthalpy of homolysis (eV)
C-N	amino radical ([NH2]) + O=[C]c1ncon1	4.478
C-C	N[C]=O + [c]1ncon1	4.549
N-H	[NH]C(=O)c1ncon1 + hydrogen atom ([H])	5.024
C-H	NC(=O)c1n[c]on1 + hydrogen atom ([H])	5.183

**CC(=O)C(O)CF**

bond	radicals formed	enthalpy of homolysis (eV)
C-C	methyl radical ([CH3]) + O=[C]C(O)CF	3.801
C-C	acetyl radical (C[C]=O) + O[CH]CF	3.474
C-O	CC(=O)[CH]CF + hydroxyl radical ([OH])	3.900
C-C	CC(=O)[CH]O + [CH2]F	3.158
C-F	[CH2]C(O)C(C)=O + fluorine atom ([F])	4.856
C-H	[CH2]C(=O)C(O)CF + hydrogen atom ([H])	4.158
C-H	CC(=O)[C](O)CF + hydrogen atom ([H])	3.532
O-H	CC(=O)C([O])CF + hydrogen atom ([H])	4.697
C-H	CC(=O)C(O)[CH]F + hydrogen atom ([H])	4.346

**C#CC1CCN(Br)C1**

bond	radicals formed	enthalpy of homolysis (eV)
C-C	[C]#C + BrN1C[CH]CC1	5.302
Br-N	C#CC1CC[N]C1 + bromine atom ([Br])	1.937
C-H	[C]#CC1CCN(Br)C1 + hydrogen atom ([H])	5.775
C-H	C#C[C]1CCN(Br)C1 + hydrogen atom ([H])	3.733
C-H	C#CC1[CH]CN(Br)C1 + hydrogen atom ([H])	4.288

**CC(=O)N1CC1C**

bond	radicals formed	enthalpy of homolysis (eV)
C-C	methyl radical ([CH3]) + CC1CN1[C]=O	3.850
C-N	acetyl radical (C[C]=O) + CC1C[N]1	3.653
C-C	CC(=O)N1[CH]C1 + methyl radical ([CH3])	4.208
C-H	[CH2]C(=O)N1CC1C + hydrogen atom ([H])	4.214
C-H	CC(=O)N1[CH]C1C + hydrogen atom ([H])	4.576
C-H	C[C]1CN1C(C)=O + hydrogen atom ([H])	4.493
C-H	[CH2]C1CN1C(C)=O + hydrogen atom ([H])	4.324